**Effects of one substituent, computed (gas phase, 298.15 K, from a machine-learned potential, ±0.02 eV)**

**Bond dissociation enthalpy**

substituent: molecule; product; bond dissociation enthalpy (eV)
ethyl: CCC(NC(=O)c1ccccc1)C1CC1; CCC(NC(=O)c1[c]cccc1)C1CC1 + [H]; 4.784
cyclopropyl: O=C(NC(C1CC1)C1CC1)c1ccccc1; O=C(NC(C1CC1)C1CC1)c1[c]cccc1 + [H]; 4.792
chloro: O=C(NC(Cl)C1CC1)c1ccccc1; O=C(NC(Cl)C1CC1)c1[c]cccc1 + [H]; 4.792
methylthio: CSC(NC(=O)c1ccccc1)C1CC1; CSC(NC(=O)c1[c]cccc1)C1CC1 + [H]; 4.796
methyl: CC(NC(=O)c1ccccc1)C1CC1; CC(NC(=O)c1[c]cccc1)C1CC1 + [H]; 4.799
methoxy: COC(NC(=O)c1ccccc1)C1CC1; COC(NC(=O)c1[c]cccc1)C1CC1 + [H]; 4.799
H: O=C(NCC1CC1)c1ccccc1; O=C(NCC1CC1)c1[c]cccc1 + [H]; 4.800
tert-butyl: CC(C)(C)C(NC(=O)c1ccccc1)C1CC1; CC(C)(C)C(NC(=O)c1[c]cccc1)C1CC1 + [H]; 4.800
fluoro: O=C(NC(F)C1CC1)c1ccccc1; O=C(NC(F)C1CC1)c1[c]cccc1 + [H]; 4.803
cyano: N#CC(NC(=O)c1ccccc1)C1CC1; N#CC(NC(=O)c1[c]cccc1)C1CC1 + [H]; 4.807
ethynyl: C#CC(NC(=O)c1ccccc1)C1CC1; C#CC(NC(=O)c1[c]cccc1)C1CC1 + [H]; 4.808
aminomethyl: NCC(NC(=O)c1ccccc1)C1CC1; NCC(NC(=O)c1[c]cccc1)C1CC1 + [H]; 4.810
acetoxy: CC(=O)OC(NC(=O)c1ccccc1)C1CC1; CC(=O)OC(NC(=O)c1[c]cccc1)C1CC1 + [H]; 4.812
amino: NC(NC(=O)c1ccccc1)C1CC1; NC(NC(=O)c1[c]cccc1)C1CC1 + [H]; 4.819
nitro: O=C(NC(C1CC1)[N+](=O)[O-])c1ccccc1; O=C(NC(C1CC1)[N+](=O)[O-])c1[c]cccc1 + [H]; 4.820
methoxycarbonyl: COC(=O)C(NC(=O)c1ccccc1)C1CC1; COC(=O)C(NC(=O)c1[c]cccc1)C1CC1 + [H]; 4.820
carbamoyl: NC(=O)C(NC(=O)c1ccccc1)C1CC1; NC(=O)C(NC(=O)c1[c]cccc1)C1CC1 + [H]; 4.821
formyl: O=CC(NC(=O)c1ccccc1)C1CC1; O=CC(NC(=O)c1[c]cccc1)C1CC1 + [H]; 4.824
acetyl: CC(=O)C(NC(=O)c1ccccc1)C1CC1; CC(=O)C(NC(=O)c1[c]cccc1)C1CC1 + [H]; 4.850
hydroxy: O=C(NC(O)C1CC1)c1ccccc1; O=C(NC(O)C1CC1)c1[c]cccc1 + [H]; 4.926

vinyl: C=CCCCCO; C=C[CH]CCCO + [H]; 3.661
formyl: O=CCCCCO; O=C[CH]CCCO + [H]; 3.791
acetyl: CC(=O)CCCCO; CC(=O)[CH]CCCO + [H]; 3.922
methylthio: CSCCCCO; CS[CH]CCCO + [H]; 3.982
carbamoyl: NC(=O)CCCCO; NC(=O)[CH]CCCO + [H]; 4.033
mercapto: OCCCCS; OCCC[CH]S + [H]; 4.052
amino: NCCCCO; N[CH]CCCO + [H]; 4.055
dimethylphosphino: CP(C)CCCCO; CP(C)[CH]CCCO + [H]; 4.139
methoxy: COCCCCO; CO[CH]CCCO + [H]; 4.148
dihydroxyboryl: OCCCCB(O)O; OCCC[CH]B(O)O + [H]; 4.183
chloro: OCCCCCl; OCCC[CH]Cl + [H]; 4.224
2-oxopropyl: CC(=O)CCCCCO; CC(=O)C[CH]CCCO + [H]; 4.224
acetoxy: CC(=O)OCCCCO; CC(=O)O[CH]CCCO + [H]; 4.225
chloromethyl: OCCCCCCl; OCCC[CH]CCl + [H]; 4.246
allyl: C=CCCCCCO; C=CC[CH]CCCO + [H]; 4.308
cyanomethyl: N#CCCCCCO; N#CC[CH]CCCO + [H]; 4.337
propargyl: C#CCCCCCO; C#CC[CH]CCCO + [H]; 4.348
H: CCCCO; [CH2]CCCO + [H]; 4.400
trifluoromethyl: OCCCCC(F)(F)F; OCCC[CH]C(F)(F)F + [H]; 4.424

**Oxime formation with NO**

substituent: molecule; product; reaction enthalpy (eV)
trifluoromethyl: NC(=O)CC(=O)CC(F)(F)F; NC(=O)CC(CC(F)(F)F)=NO + O; -0.585
carboxy: NC(=O)CC(=O)CC(=O)O; NC(=O)CC(CC(=O)O)=NO + O; -0.559
methylsulfonyl: CS(=O)(=O)CC(=O)CC(N)=O; CS(=O)(=O)CC(CC(N)=O)=NO + O; -0.549
methoxycarbonyl: COC(=O)CC(=O)CC(N)=O; COC(=O)CC(CC(N)=O)=NO + O; -0.548
fluoro: NC(=O)CC(=O)CF; NC(=O)CC(CF)=NO + O; -0.535
sulfooxy: NC(=O)CC(=O)COS(=O)(=O)O; NC(=O)CC(COS(=O)(=O)O)=NO + O; -0.531
phenyl: NC(=O)CC(=O)Cc1ccccc1; NC(=O)CC(Cc1ccccc1)=NO + O; -0.530
methoxy: COCC(=O)CC(N)=O; COCC(CC(N)=O)=NO + O; -0.528
4-methylphenyl: Cc1ccc(CC(=O)CC(N)=O)cc1; Cc1ccc(CC(CC(N)=O)=NO)cc1 + O; -0.526
acetamido: CC(=O)NCC(=O)CC(N)=O; CC(=O)NCC(CC(N)=O)=NO + O; -0.517
acetoxy: CC(=O)OCC(=O)CC(N)=O; CC(=O)OCC(CC(N)=O)=NO + O; -0.516
ethynyl: C#CCC(=O)CC(N)=O; C#CCC(CC(N)=O)=NO + O; -0.510
vinyl: C=CCC(=O)CC(N)=O; C=CCC(CC(N)=O)=NO + O; -0.504
cyclobutyl: NC(=O)CC(=O)CC1CCC1; NC(=O)CC(CC1CCC1)=NO + O; -0.484
tert-butyl: CC(C)(C)CC(=O)CC(N)=O; CC(C)(C)CC(CC(N)=O)=NO + O; -0.481
ethyl: CCCC(=O)CC(N)=O; CCCC(CC(N)=O)=NO + O; -0.477
methyl: CCC(=O)CC(N)=O; CCC(CC(N)=O)=NO + O; -0.475
amino: NCC(=O)CC(N)=O; NCC(CC(N)=O)=NO + O; -0.461
benzyl: NC(=O)CC(=O)CCc1ccccc1; NC(=O)CC(CCc1ccccc1)=NO + O; -0.449
aminomethyl: NCCC(=O)CC(N)=O; NCCC(CC(N)=O)=NO + O; -0.430